**Calculated electron affinities of radicals (gas phase, 298.15 K, ±0.5 kcal/mol)**

radical	anion	electron affinity (kcal/mol)
[NH]CC1CC(=O)OC1=O	[NH-]CC1CC(=O)OC1=O	39.6
N[C]1CC(=O)OC1=O	N[C-]1CC(=O)OC1=O	42.3
[NH]C1CC(=O)OC1=O	[NH-]C1CC(=O)OC1=O	46.5
N#C[CH]C1CC(=O)OC1=O	N#C[CH-]C1CC(=O)OC1=O	54.9
NC[C]1CC(=O)OC1=O	NC[C-]1CC(=O)OC1=O	57.9
Cc1ccc([C]2CC(=O)OC2=O)cc1	Cc1ccc([C-]2CC(=O)OC2=O)cc1	59.4
Cc1ccc(C2[CH]C(=O)OC2=O)cc1	Cc1ccc(C2[CH-]C(=O)OC2=O)cc1	62.4
NCC1[CH]C(=O)OC1=O	NCC1[CH-]C(=O)OC1=O	63.0
NC1[CH]C(=O)OC1=O	NC1[CH-]C(=O)OC1=O	64.1
N#CC[C]1CC(=O)OC1=O	N#CC[C-]1CC(=O)OC1=O	68.6
N#CCC1[CH]C(=O)OC1=O	N#CCC1[CH-]C(=O)OC1=O	70.8